## Reaction enthalpies from bond strengths (calculated, gas phase, 298.15 K, bond dissociation enthalpies in kcal/mol, ±0.5 kcal/mol)

OCCC1CS1 + CCl → CC1CS1 + OCCCl
Broken: C-C in OCCC1CS1 93.3, C-Cl in CCl 83.6
Formed: C-C in CC1CS1 92.7, C-Cl in OCCCl 86.0
ΔH = 176.9 - 178.7 = -1.8 kcal/mol

c1ccc(C2CS2)cc1 + BrBr → BrC1CS1 + Brc1ccccc1
Broken: C-C in c1ccc(C2CS2)cc1 104.2, Br-Br in BrBr 46.0
Formed: C-Br in BrC1CS1 69.1, C-Br in Brc1ccccc1 82.1
ΔH = 150.2 - 151.2 = -1.0 kcal/mol

c1ccc(CC2CS2)cc1 + N → NCc1ccccc1 + C1CS1
Broken: C-C in c1ccc(CC2CS2)cc1 80.6, N-H in N 107.2
Formed: C-N in NCc1ccccc1 73.0, C-H in C1CS1 101.5
ΔH = 187.8 - 174.5 = 13.3 kcal/mol

c1coc(C2CS2)c1 + OO → Oc1ccco1 + OC1CS1
Broken: C-C in c1coc(C2CS2)c1 113.7, O-O in OO 50.1
Formed: C-O in Oc1ccco1 118.0, C-O in OC1CS1 97.6
ΔH = 163.8 - 215.6 = -51.8 kcal/mol

C#CCC1CSCS1 + N → NC1CSCS1 + C#CC
Broken: C-C in C#CCC1CSCS1 70.8, N-H in N 107.2
Formed: C-N in NC1CSCS1 81.3, C-H in C#CC 91.5
ΔH = 178.0 - 172.8 = 5.2 kcal/mol

C1CSCS1 + ClCl → ClC1CSCS1 + Cl
Broken: C-H in C1CSCS1 91.4, Cl-Cl in ClCl 57.8
Formed: C-Cl in ClC1CSCS1 74.8, H-Cl in Cl 103.0
ΔH = 149.2 - 177.8 = -28.6 kcal/mol

C1SCC(C2CC2)S1 + BrBr → BrC1CC1 + BrC1CSCS1
Broken: C-C in C1SCC(C2CC2)S1 90.7, Br-Br in BrBr 46.0
Formed: C-Br in BrC1CC1 77.5, C-Br in BrC1CSCS1 61.1
ΔH = 136.7 - 138.6 = -1.9 kcal/mol